Electron affinities of radicals (calculated, isolated molecules, 298.15 K, from a machine-learned potential, ±2 kJ/mol)

| radical | anion | electron affinity (kJ/mol) |
| --- | --- | --- |
| CC1[CH]C(=O)N(C(N)=O)C1 | CC1[CH-]C(=O)N(C(N)=O)C1 | 208.4 |
| COP(=O)(OC)OC[S] | COP(=O)(OC)OC[S-] | 259.8 |
| CC1CC(=O)N(C([NH])=O)C1 | CC1CC(=O)N(C([NH-])=O)C1 | 287.6 |
| [NH]C(=O)CON=O | [NH-]C(=O)CON=O | 321.1 |